**Reaction enthalpies from bond strengths, computed (isolated molecules, 298.15 K, bond dissociation enthalpies in kcal/mol, ±0.5 kcal/mol)**

C=C(C)PCCO + N → NCO + C=C(C)PC: ΔH 4.8 kcal/mol
  broken: C-C in C=C(C)PCCO 83.5, N-H in N 107.2
  formed: C-N in NCO 88.1, C-H in C=C(C)PC 97.8